A distorted molecule, calculated positions (pm) and forces (nN, ±0.014). Atoms in the order of the SMILES, hydrogens last

COC(=O)COC(=O)OCC(C)(C)C

Energy above the relaxed shape: 881 zJ

Positions:
C1 206.2 437.3 -63.2
O2 181.2 354.3 -177.7
C3 75.2 277.0 -140.2
O4 25.8 249.1 -52.4
C5 50.0 178.4 -263.5
O6 -42.9 63.0 -228.6
C7 20.0 -22.2 -157.1
O8 138.6 -44.1 -126.6
O9 -94.2 -120.2 -110.9
C10 -39.7 -218.4 -26.1
C11 -85.1 -189.2 112.5
C12 -240.2 -176.7 119.0
C13 -36.7 -304.6 202.0
C14 -22.3 -63.8 171.6
H15 116.1 494.9 -35.8
H16 244.5 383.9 5.2
H17 288.0 507.3 -114.2
H18 136.6 127.8 -296.5
H19 9.5 230.8 -342.8
H20 72.6 -230.0 -41.6
H21 -105.4 -309.2 -56.6
H22 -271.4 -156.4 211.4
H23 -301.2 -264.9 79.4
H24 -273.2 -86.2 65.3
H25 64.6 -312.2 201.1
H26 -96.6 -409.6 147.7
H27 -78.4 -289.3 306.0
H28 78.2 -67.9 170.0
H29 -48.5 19.0 107.4
H30 -60.0 -32.6 268.4

Forces:
C1 -0.011 10.258 -11.119
O2 -3.095 0.202 2.529
C3 14.909 -0.502 -32.716
O4 -14.868 -4.465 30.725
C5 -0.581 -1.280 1.587
O6 1.873 5.002 -0.974
C7 -0.089 -7.981 4.608
O8 -5.644 2.393 -1.971
O9 6.018 5.290 -3.196
C10 -1.881 -2.736 -1.667
C11 -0.511 -0.803 3.726
C12 1.081 -1.162 -6.580
C13 -9.605 -3.403 -1.705
C14 -5.356 1.531 -1.554
H15 1.012 -0.536 0.031
H16 4.239 -5.852 8.575
H17 -2.749 -1.638 2.974
H18 2.023 -0.060 -0.232
H19 -2.004 1.085 -2.584
H20 -2.555 -0.143 0.503
H21 2.820 1.265 0.577
H22 -1.569 0.537 6.514
H23 1.838 1.613 0.630
H24 0.402 -0.765 -0.531
H25 4.557 -0.894 0.035
H26 3.368 4.319 3.165
H27 0.927 -0.734 -1.751
H28 5.643 -0.516 0.390
H29 -0.137 0.775 -0.526
H30 -0.053 -0.801 0.531

Bond to hydrogen, length, relaxed length, force on H away from its neighbour:
C1–H15 110.4 108.7 -1.098
C1–H16 94.9 108.7 11.190
C1–H17 119.1 108.3 -4.123
C5–H18 105.6 108.7 1.760
C5–H19 103.3 108.6 3.319
C10–H20 114.0 108.8 -2.572
C10–H21 116.2 108.9 -2.735
C12–H22 99.6 109.1 6.643
C12–H23 114.3 109.1 -2.443
C12–H24 110.3 108.8 -0.489
C13–H25 101.6 109.0 4.611
C13–H26 132.5 109.2 -6.241
C13–H27 113.1 108.9 -2.051
C14–H28 100.6 109.0 5.652
C14–H29 108.0 109.1 0.940
C14–H30 108.5 109.2 0.262